Reaction enthalpies from bond strengths, calculated (isolated molecules, 298.15 K, bond dissociation enthalpies in kcal/mol, from a machine-learned potential, ±0.4 kcal/mol):

CC(C)(N)CC=O + [H][H] → CC=O + CC(C)N
Broken: C-C in CC(C)(N)CC=O 75.7, H-H in [H][H] 104.1
Formed: C-H in CC=O 95.3, C-H in CC(C)N 91.1
ΔH = 179.8 - 186.4 = -6.6 kcal/mol